Geometry and vibrations (computed, gas phase, Å, at the energy minimum)

C=C/C=C(\C(=O)F)C(C)C, C8H11FO:

21
C=C/C=C(\C(=O)F)C(C)C C8H11FO
O -2.5704 1.3405 -0.0514
H 0.3006 -1.3051 0.8929
H -2.5299 -2.1768 3.0547
H -2.6434 -0.4478 1.3245
C -1.6128 1.0471 -0.6875
H 2.2506 2.0173 -1.4483
H 1.5506 -1.6252 -1.0103
H 2.2409 -0.5532 0.2163
C -0.5702 -0.6988 0.6739
H -0.7599 -2.4932 2.6285
C -1.6724 -1.9417 2.4426
C 0.8240 0.4245 -1.1063
H 0.6318 2.6007 -1.0722
H 2.7623 -0.4239 -1.4569
C -0.4520 0.2038 -0.3229
C 1.3663 1.8317 -0.8397
H 1.6471 1.9314 0.2095
F -1.4979 1.5197 -1.9547
C 1.9004 -0.6113 -0.8185
H 0.5663 0.3600 -2.1652
C -1.7319 -0.9999 1.4909

Vibrational wavenumbers, cm⁻¹: 36, 83, 114, 158, 171, 208, 240, 280, 313, 336, 365, 390, 423, 510, 566, 628, 670, 772, 795, 895, 933, 939, 953, 970, 984, 1033, 1045, 1133, 1137, 1158, 1208, 1255, 1324, 1338, 1346, 1393, 1409, 1424, 1459, 1497, 1502, 1516, 1521, 1634, 1682, 1853, 3034, 3036, 3053, 3108, 3114, 3121, 3125, 3147, 3170, 3223, 3248
Zero-point energy: 108.6 kcal/mol
Entropy at 298.15 K (vibrations below 60 cm^-1 counted as 60): 426.2 J/(mol K)
Rotational constants (GHz): 1.561, 1.049, 0.688

C=C/C=C(/C(=O)F)C1CCC1, C9H11FO:

22
C=C/C=C(/C(=O)F)C1CCC1 C9H11FO
H -2.3950 0.2525 -0.3095
C 0.0898 -0.2833 0.8332
C -2.4021 -0.0767 0.7200
C 1.3708 1.3216 -0.8401
C 1.2475 -0.7253 -1.5077
H -0.5527 0.3772 -1.0721
C 0.3841 0.1553 -0.5654
C -1.1452 -0.3762 1.3758
H 2.8749 0.5909 -2.3609
C 1.8163 0.5751 -2.1169
H 0.7138 -1.4109 -2.1623
H 2.0105 -1.2641 -0.9530
H -3.6136 -0.5269 2.3904
F 0.9079 -1.0406 2.9209
H -1.2248 -0.7061 2.4032
H -4.5086 0.0224 0.8690
C -3.5732 -0.2001 1.3599
O 2.4003 -0.6010 1.3779
C 1.2504 -0.6360 1.6747
H 0.9374 2.3135 -0.9479
H 1.2441 0.8933 -2.9870
H 2.1675 1.3455 -0.1021

Vibrational wavenumbers, cm⁻¹: 41, 74, 99, 120, 152, 186, 231, 236, 338, 365, 424, 495, 518, 643, 674, 684, 745, 765, 799, 862, 920, 940, 943, 955, 961, 977, 992, 1017, 1049, 1101, 1146, 1180, 1210, 1252, 1259, 1268, 1277, 1284, 1289, 1324, 1375, 1406, 1464, 1483, 1490, 1517, 1630, 1680, 1843, 3069, 3079, 3082, 3095, 3127, 3146, 3150, 3154, 3186, 3196, 3248
Zero-point energy: 113.2 kcal/mol
Entropy at 298.15 K (vibrations below 60 cm^-1 counted as 60): 431.7 J/(mol K)
Rotational constants (GHz): 1.345, 0.839, 0.562

C=C/C=C(\C(=O)F)C1CCC1, C9H11FO:

22
C=C/C=C(\C(=O)F)C1CCC1 C9H11FO
C -1.2832 1.1160 -0.9224
H 1.1075 0.7675 -1.9980
C 0.5349 -0.0634 0.5762
H 0.0200 2.0019 0.5658
F 2.4406 1.2121 1.0004
H 1.5330 2.3642 -1.3417
C 0.7420 1.6255 -1.4331
C -0.8504 -3.3374 1.6289
C -0.6416 2.0799 -1.9438
H -2.1941 1.4246 -0.4144
O 2.6257 -0.9311 1.4325
H -0.8706 1.9261 -2.9947
H -1.8504 -3.2240 1.2309
C 1.9350 -0.0463 1.0480
C 0.0678 -2.3711 1.4872
H -0.6204 -4.2584 2.1434
H -1.4345 0.1342 -1.3713
C -0.2546 -1.1354 0.7997
H 1.0638 -2.4986 1.8814
H -1.2755 -1.0661 0.4385
H -0.8354 3.1189 -1.6830
C 0.0405 1.1608 -0.1304

Vibrational wavenumbers, cm⁻¹: 40, 67, 100, 131, 140, 182, 218, 288, 321, 368, 403, 447, 523, 618, 661, 694, 769, 785, 802, 866, 920, 937, 942, 954, 966, 973, 1011, 1038, 1058, 1122, 1137, 1183, 1202, 1238, 1254, 1259, 1265, 1281, 1289, 1321, 1344, 1394, 1458, 1485, 1492, 1518, 1633, 1682, 1852, 3050, 3058, 3064, 3073, 3119, 3131, 3142, 3147, 3152, 3224, 3248
Zero-point energy: 113.0 kcal/mol
Entropy at 298.15 K (vibrations below 60 cm^-1 counted as 60): 432.6 J/(mol K)
Rotational constants (GHz): 1.445, 0.815, 0.548

C=C/C=C(\C(=O)F)P(C)C, C7H10FOP:

20
C=C/C=C(\C(=O)F)P(C)C C7H10FOP
C -1.0121 -0.3448 0.9895
H 2.6908 0.0559 -1.1816
H -2.0551 -2.1779 0.3917
C -2.9629 -1.3017 2.0701
H -1.0828 0.4574 1.7188
P 1.0257 1.2785 0.1697
F -0.0600 -2.4944 -0.6019
C 0.6301 2.0932 -1.4281
H -2.9596 -0.4967 2.7931
C 2.6811 0.6010 -0.2391
H -0.4054 2.4298 -1.4150
H 3.3743 1.4391 -0.3090
H -3.7358 -2.0499 2.1595
C 0.2135 -1.2223 -0.9864
H 3.0222 -0.0485 0.5659
H 1.2695 2.9717 -1.5205
O 0.6325 -1.0306 -2.0804
C -0.0177 -0.2284 0.0802
C -2.0387 -1.3657 1.1021
H 0.7905 1.4343 -2.2787

Vibrational wavenumbers, cm⁻¹: 34, 52, 110, 140, 162, 183, 204, 213, 236, 258, 294, 328, 361, 396, 476, 627, 660, 690, 726, 760, 798, 836, 890, 907, 948, 950, 967, 974, 978, 1027, 1135, 1236, 1315, 1329, 1331, 1364, 1452, 1463, 1475, 1479, 1489, 1611, 1672, 1845, 3036, 3038, 3123, 3125, 3134, 3135, 3144, 3150, 3217, 3250
Zero-point energy: 96.8 kcal/mol
Entropy at 298.15 K (vibrations below 60 cm^-1 counted as 60): 450.7 J/(mol K)
Rotational constants (GHz): 1.595, 0.776, 0.614